## Enthalpies of isomers (calculated, isolated molecules, 298.15 K, machine-learned potential, ±0.2 kcal/mol)

### C8H13NS

isomer,ΔH relative to the lowest isomer listed (kcal/mol)
C=CC(C=C)N/C=C\SC,0.0
C=CC(C=C)N/C=C/SC,2.4

### C7H12BF3O3

isomer,ΔH relative to the lowest isomer listed (kcal/mol)
OB(O)[C@@H]1CCC[C@@H](OC(F)(F)F)C1,0.0
OB(O)[C@@H]1CCC[C@H](OC(F)(F)F)C1,1.5

### C9H9FO3S2

isomer,ΔH relative to the lowest isomer listed (kcal/mol)
Oc1c(S)cc2c(c1F)SC[C@@H](O)[C@H]2O,0.0
Oc1c(S)cc2c(c1F)SC[C@@H](O)[C@@H]2O,0.8

### C11H9F3S

isomer,ΔH relative to the lowest isomer listed (kcal/mol)
C=C(S)/C=C/c1ccc(C(F)(F)F)cc1,0.0
C=C(S)/C=C\c1ccc(C(F)(F)F)cc1,4.4

### C3H6NOPS

isomer,ΔH relative to the lowest isomer listed (kcal/mol)
C[S@@](=O)[P@H]CC#N,0.0
C[S@@](=O)[P@@H]CC#N,2.0

### C16H18O

isomer,ΔH relative to the lowest isomer listed (kcal/mol)
CC(=O)C/C=C/C=C/C=C/c1ccc(C)cc1,0.0
CC(=O)C/C=C/C=C\C=C\c1ccc(C)cc1,1.4
CC(=O)C/C=C/C=C/C=C\c1ccc(C)cc1,2.4
CC(=O)C/C=C/C=C\C=C/c1ccc(C)cc1,4.0